## Computed conformers (isolated molecules, atoms numbered as in the SMILES, hydrogens last, ±0.1 kcal/mol)

### CC(=O)NCC(=O)C(=O)CCO

| conformer | shape | energy above the lowest (kcal/mol) |
| --- | --- | --- |
| 1 | C1-C2-N4-C5 173°; C2-N4-C5-C6 -47°; N4-C5-C6-O7 153°; C5-C6-C8-O9 -26°; C6-C8-C10-C11 -61°; hydrogen bond O12-H···O3 1.88 Å | 0.00 |
| 2 | C1-C2-N4-C5 175°; C2-N4-C5-C6 -43°; N4-C5-C6-O7 152°; C5-C6-C8-O9 -36°; C6-C8-C10-C11 173°; hydrogen bond O12-H···O9 2.18 Å | 1.75 |
| 3 | C1-C2-N4-C5 179°; C2-N4-C5-C6 -178°; N4-C5-C6-O7 0°; C5-C6-C8-O9 2°; C6-C8-C10-C11 -177°; hydrogen bond O12-H···O9 2.25 Å | 2.26 |
| 4 | C1-C2-N4-C5 173°; C2-N4-C5-C6 -72°; N4-C5-C6-O7 -156°; C5-C6-C8-O9 -69°; C6-C8-C10-C11 -6°; hydrogen bond O12-H···O3 1.92 Å | 3.21 |
| 5 | C1-C2-N4-C5 -180°; C2-N4-C5-C6 180°; N4-C5-C6-O7 0°; C5-C6-C8-O9 0°; C6-C8-C10-C11 180° | 4.18 |

### CC(C)(C)COC(=O)[C@H](O)CN

| conformer | shape | energy above the lowest (kcal/mol) |
| --- | --- | --- |
| 1 | C1-C2-C5-O6 -61°; C2-C5-O6-C7 -180°; C5-O6-C7-O8 4°; O6-C7-C9-O10 179°; C7-C9-O10-H25 5°; hydrogen bond O10-H···O8 2.03 Å | 0.00 |
| 2 | C1-C2-C5-O6 180°; C2-C5-O6-C7 -179°; C5-O6-C7-O8 -1°; O6-C7-C9-O10 179°; C7-C9-O10-H25 5°; hydrogen bond O10-H···O8 2.04 Å | 0.50 |
| 3 | C1-C2-C5-O6 175°; C2-C5-O6-C7 107°; C5-O6-C7-O8 -3°; O6-C7-C9-O10 -179°; C7-C9-O10-H25 5°; hydrogen bond O10-H···O8 2.05 Å | 1.00 |
| 4 | C1-C2-C5-O6 179°; C2-C5-O6-C7 172°; C5-O6-C7-O8 1°; O6-C7-C9-O10 -176°; C7-C9-O10-H25 -4°; hydrogen bond O10-H···O8 2.05 Å | 1.04 |
| 5 | C1-C2-C5-O6 -63°; C2-C5-O6-C7 103°; C5-O6-C7-O8 1°; O6-C7-C9-O10 -178°; C7-C9-O10-H25 -2°; hydrogen bond O10-H···O8 2.04 Å | 1.30 |

### C[C@H]([SiH3])OO

| conformer | shape | energy above the lowest (kcal/mol) |
| --- | --- | --- |
| 1 | C1-C2-O4-O5 -68°; C2-O4-O5-H13 116° | 0.00 |
| 2 | C1-C2-O4-O5 81°; C2-O4-O5-H13 -105° | 1.11 |
| 3 | C1-C2-O4-O5 173°; C2-O4-O5-H13 -140° | 1.16 |

### O=C[P@H]CCl

| conformer | shape | energy above the lowest (kcal/mol) |
| --- | --- | --- |
| 1 | O1-C2-P3-C4 -27°; C2-P3-C4-Cl5 -166° | 0.00 |
| 2 | O1-C2-P3-C4 146°; C2-P3-C4-Cl5 -52° | 0.26 |
| 3 | O1-C2-P3-C4 151°; C2-P3-C4-Cl5 77° | 1.23 |